Calculated heats of reaction (isolated molecules, 298.15 K, machine-learned potential, ±3 kJ/mol):

| reaction | type | reaction enthalpy (kJ/mol) |
| --- | --- | --- |
| C=CC=C(C=O)C(=C)C + Br ⇌ C=CC=C(C=O)C(C)(C)Br | addition of hydrogen bromide to the C=C bond | -54.2 |
| C=CC=C(C=O)C(=C)C + [H][H] ⇌ C=CC=C(C=O)C(C)C | hydrogenation of the C=C bond | -114.3 |
| NC(=O)c1cccc(N)n1 + O[N+](=O)[O-] ⇌ NC(=O)c1nc(N)ccc1[N+](=O)[O-] + O | nitration of the aromatic ring with nitric acid | -87.1 |
| NC(=O)c1cccc(N)n1 + O ⇌ N + Nc1cccc(C(=O)O)n1 | hydrolysis of the C(=O)-N bond | 12.9 |
| Cc1ccc(C=COCCF)cc1 + Cl ⇌ Cc1ccc(C(Cl)COCCF)cc1 | addition of hydrogen chloride to the C=C bond | -37.9 |
| Cc1ccc(C=COCCF)cc1 + Br ⇌ Cc1ccc(C(Br)COCCF)cc1 | addition of hydrogen bromide to the C=C bond | -46.8 |